**Isomers, computed (isolated molecules, 298.15 K)**

**C12H16N2O (±1 kJ/mol)**

| isomer | enthalpy above the lowest of these (kJ/mol) |
| --- | --- |
| C=C[C@@H](N/C=C/CCO)c1ccncc1 | 0 |
| C=C[C@@H](N/C=C\CCO)c1ccncc1 | 1 |

**C10H19N3S2 (±1 kJ/mol)**

| isomer | enthalpy above the lowest of these (kJ/mol) |
| --- | --- |
| C1CN[C@@H]2NCS[C@@H]3CSCN[C@@H]3[C@H]2C1 | 0 |
| C1CN[C@@H]2NCS[C@@H]3CSCN[C@@H]3[C@@H]2C1 | 10 |
| C1CN[C@@H]2NCS[C@@H]3CSCN[C@H]3[C@@H]2C1 | 14 |
| C1CN[C@@H]2NCS[C@H]3CSCN[C@@H]3[C@@H]2C1 | 24 |

**C10H11Br (±2 kJ/mol)**

| isomer | enthalpy above the lowest of these (kJ/mol) |
| --- | --- |
| Cc1ccc(C/C=C\Br)cc1 | 0 |
| C=CCCc1cccc(Br)c1 | 10 |

**C17H23N3O (±4 kJ/mol)**

| isomer | enthalpy above the lowest of these (kJ/mol) |
| --- | --- |
| Cc1cc(C[C@@H](O)/C=N/c2cc[nH]n2)ccc1C(C)(C)C | 0 |
| CC(C)c1cc([C@@H](C)/C=N\O)c2cncnc2c1C(C)C | 41 |